Computed conformers of CO[C@H]1CC[C@@H](c2ccc([N+](=O)[O-])cc2)C1=O (gas phase, atoms numbered as in the SMILES, hydrogens last, ±0.004 eV)

conformer: shape | relative energy (eV)
- 1: C1-O2-C3-C4 174°; C5-C6-C7-C8 -122°; C9-C10-N11-O12 1° | 0.000
- 2: C1-O2-C3-C4 173°; C5-C6-C7-C8 11°; C9-C10-N11-O12 2° | 0.038
- 3: C1-O2-C3-C4 162°; C5-C6-C7-C8 -87°; C9-C10-N11-O12 0° | 0.094
- 4: C1-O2-C3-C4 81°; C5-C6-C7-C8 -112°; C9-C10-N11-O12 -179° | 0.107